# Deprotonation enthalpies, computed (gas phase, 298.15 K, ±0.5 kcal/mol)

## 2-methylsulfonyloxypyridine (CS(=O)(=O)Oc1ccccn1)

ion formed: atom; deprotonation enthalpy (kcal/mol)
[CH2-]S(=O)(=O)Oc1ccccn1: C; 355.4

## CS(=O)(=O)Oc1ncccc1O

CS(=O)(=O)Oc1ncccc1[O-]: O; 332.1
[CH2-]S(=O)(=O)Oc1ncccc1O: C; 348.6

## 2-methylsulfonylpyridine (CS(=O)(=O)c1ccccn1)

[CH2-]S(=O)(=O)c1ccccn1: C; 363.7

## 3-methylsulfonylpyridine (CS(=O)(=O)c1cccnc1)

[CH2-]S(=O)(=O)c1cccnc1: C; 358.7

## CS(=O)(=O)c1cccnc1-c1ccc(Cl)cc1

[CH2-]S(=O)(=O)c1cccnc1-c1ccc(Cl)cc1: C; 355.1